Acidities (computed, gas phase, 298.15 K, from a machine-learned potential, ±0.4 kcal/mol)

NN=CCCO:

ion formed: atom | deprotonation enthalpy (kcal/mol)
NN=CCC[O-]: O | 362.7
[NH-]N=CCCO: N | 367.3

NNC#CC1CCCN1:

N[N-]C#CC1CCCN1: N | 357.1
[NH-]NC#CC1CCCN1: N | 381.9
NNC#CC1CCC[N-]1: N | 383.9